# Computed bonds broken and formed (gas phase, 298.15 K, bond dissociation enthalpies in kJ/mol, from a machine-learned potential, ±3 kJ/mol)

CSc1cc(C(=O)O)cc(C(C)(C)C)c1 + C (methane) → CC (ethane) + CC(C)(C)c1cc(S)cc(C(=O)O)c1
Broken: C-S in CSc1cc(C(=O)O)cc(C(C)(C)C)c1 284.9, C-H in C (methane) 438.0
Formed: C-C in CC (ethane) 376.5, S-H in CC(C)(C)c1cc(S)cc(C(=O)O)c1 337.7
ΔH = 722.9 - 714.2 = 8.7 kJ/mol